## Electron affinities of radicals, computed (gas phase, 298.15 K, machine-learned potential, ±2 kJ/mol)

radical	anion	electron affinity (kJ/mol)
[CH2]S(=O)(=O)c1cnc(N)cn1	[CH2-]S(=O)(=O)c1cnc(N)cn1	232
CS(=O)(=O)c1cnc([NH])cn1	CS(=O)(=O)c1cnc([NH-])cn1	309
[CH2]S(=O)(=O)c1cnc(S(C)(=O)=O)cn1	[CH2-]S(=O)(=O)c1cnc(S(C)(=O)=O)cn1	294
[CH2]S(=O)(=O)c1cnc(S)cn1	[CH2-]S(=O)(=O)c1cnc(S)cn1	258
CS(=O)(=O)c1cnc([S])cn1	CS(=O)(=O)c1cnc([S-])cn1	343
[CH2]S(=O)(=O)c1cnc([N+](=O)[O-])cn1	[CH2-]S(=O)(=O)c1cnc([N+](=O)[O-])cn1	305
CSc1cnc(C([O])=O)cn1	CSc1cnc(C(=O)[O-])cn1	365
CSc1cnc(C([NH])=O)cn1	CSc1cnc(C([NH-])=O)cn1	307
CSc1cnc(C[NH])cn1	CSc1cnc(C[NH-])cn1	130
CSc1cnc(C[O])cn1	CSc1cnc(C[O-])cn1	231